Calculated conformers (isolated molecules, atoms numbered as in the SMILES, hydrogens last, ±0.4 kJ/mol)

**COC(=O)Cn1cc(/N=C/c2cc(C(=O)O)cnn2)cn1**

| conformer | shape | ΔE (kJ/mol) |
| --- | --- | --- |
| 1 | C1-O2-C3-O4 -1°; O2-C3-C5-N6 166°; C3-C5-N6-C7 78°; C7-C8-N9-C10 178°; N9-C10-C11-C12 -2° | 0.00 |
| 2 | C1-O2-C3-O4 2°; O2-C3-C5-N6 12°; C3-C5-N6-C7 -90°; C7-C8-N9-C10 -175°; N9-C10-C11-C12 1° | 1.70 |
| 3 | C1-O2-C3-O4 -1°; O2-C3-C5-N6 167°; C3-C5-N6-C7 72°; C7-C8-N9-C10 -17°; N9-C10-C11-C12 0° | 2.64 |
| 4 | C1-O2-C3-O4 0°; O2-C3-C5-N6 169°; C3-C5-N6-C7 81°; C7-C8-N9-C10 18°; N9-C10-C11-C12 1° | 2.77 |
| 5 | C1-O2-C3-O4 0°; O2-C3-C5-N6 168°; C3-C5-N6-C7 76°; C7-C8-N9-C10 11°; N9-C10-C11-C12 0° | 3.39 |

**COC(=O)Cn1ccnn1**

| conformer | shape | ΔE (kJ/mol) |
| --- | --- | --- |
| 1 | C1-O2-C3-O4 0°; O2-C3-C5-N6 170°; C3-C5-N6-C7 63° | 0.00 |
| 2 | C1-O2-C3-O4 1°; O2-C3-C5-N6 5°; C3-C5-N6-C7 -80° | 3.05 |
| 3 | C1-O2-C3-O4 -176°; O2-C3-C5-N6 77°; C3-C5-N6-C7 55° | 32.91 |

**COC(=O)Cn1nnnc1Cl**

| conformer | shape | ΔE (kJ/mol) |
| --- | --- | --- |
| 1 | C1-O2-C3-O4 0°; O2-C3-C5-N6 -178°; C3-C5-N6-N7 102° | 0.00 |
| 2 | C1-O2-C3-O4 0°; O2-C3-C5-N6 -175°; C3-C5-N6-N7 98° | 0.01 |
| 3 | C1-O2-C3-O4 0°; O2-C3-C5-N6 0°; C3-C5-N6-N7 97° | 1.44 |

**COC(=O)N(C(=O)[C@@H](c1cc(Br)n[nH]1)[C@@H](S)Br)[C@@H]1COCO1**

| conformer | shape | ΔE (kJ/mol) |
| --- | --- | --- |
| 1 | C1-O2-C3-O4 -6°; O2-C3-N5-C6 153°; C3-N5-C6-O7 -174°; N5-C6-C8-C9 90°; C6-C8-C9-C10 72°; hydrogen bond N14-H···O4 2.23 Å | 0.00 |
| 2 | C1-O2-C3-O4 3°; O2-C3-N5-C6 -160°; C3-N5-C6-O7 178°; N5-C6-C8-C9 149°; C6-C8-C9-C10 -139° | 2.91 |
| 3 | C1-O2-C3-O4 -4°; O2-C3-N5-C6 145°; C3-N5-C6-O7 179°; N5-C6-C8-C9 132°; C6-C8-C9-C10 -144°; hydrogen bond N14-H···O7 2.20 Å | 4.51 |
| 4 | C1-O2-C3-O4 0°; O2-C3-N5-C6 175°; C3-N5-C6-O7 162°; N5-C6-C8-C9 110°; C6-C8-C9-C10 -130° | 9.05 |
| 5 | C1-O2-C3-O4 2°; O2-C3-N5-C6 -166°; C3-N5-C6-O7 -176°; N5-C6-C8-C9 149°; C6-C8-C9-C10 -150°; hydrogen bond N14-H···O7 2.12 Å | 13.82 |

**COC(=O)N(C(=O)[C@@H](c1cc(Br)n[nH]1)[C@H](S)Br)[C@H]1COCO1**

| conformer | shape | ΔE (kJ/mol) |
| --- | --- | --- |
| 1 | C1-O2-C3-O4 -3°; O2-C3-N5-C6 170°; C3-N5-C6-O7 161°; N5-C6-C8-C9 109°; C6-C8-C9-C10 77°; hydrogen bond N14-H···O4 2.20 Å | 0.00 |
| 2 | C1-O2-C3-O4 -2°; O2-C3-N5-C6 169°; C3-N5-C6-O7 161°; N5-C6-C8-C9 114°; C6-C8-C9-C10 -131° | 4.81 |
| 3 | C1-O2-C3-O4 -3°; O2-C3-N5-C6 168°; C3-N5-C6-O7 159°; N5-C6-C8-C9 116°; C6-C8-C9-C10 -134° | 5.08 |
| 4 | C1-O2-C3-O4 -2°; O2-C3-N5-C6 -170°; C3-N5-C6-O7 152°; N5-C6-C8-C9 178°; C6-C8-C9-C10 40° | 14.61 |
| 5 | C1-O2-C3-O4 -3°; O2-C3-N5-C6 -14°; C3-N5-C6-O7 145°; N5-C6-C8-C9 149°; C6-C8-C9-C10 -147°; hydrogen bond N14-H···O7 2.17 Å | 17.00 |

**COC(=O)N(C(=O)[C@@H]1C[C@@H]1N)c1cncnc1**

| conformer | shape | ΔE (kJ/mol) |
| --- | --- | --- |
| 1 | C1-O2-C3-O4 0°; O2-C3-N5-C6 176°; C3-N5-C6-O7 170°; N5-C6-C8-C9 -162°; C9-C10-N11-H25 -36°; hydrogen bond N11-H···O7 2.23 Å | 0.00 |
| 2 | C1-O2-C3-O4 0°; O2-C3-N5-C6 -176°; C3-N5-C6-O7 172°; N5-C6-C8-C9 158°; C9-C10-N11-H25 75° | 5.05 |
| 3 | C1-O2-C3-O4 0°; O2-C3-N5-C6 -175°; C3-N5-C6-O7 -179°; N5-C6-C8-C9 -166°; C9-C10-N11-H25 -29°; hydrogen bond N11-H···O7 2.17 Å | 5.19 |
| 4 | C1-O2-C3-O4 -3°; O2-C3-N5-C6 -12°; C3-N5-C6-O7 156°; N5-C6-C8-C9 -162°; C9-C10-N11-H25 -33°; hydrogen bond N11-H···O7 2.29 Å | 9.92 |
| 5 | C1-O2-C3-O4 -2°; O2-C3-N5-C6 167°; C3-N5-C6-O7 153°; N5-C6-C8-C9 -41°; C9-C10-N11-H25 96° | 11.88 |